Calculated conformers of CS(=O)(=O)c1cccc(NC(=O)CCN)c1 (isolated molecules, atoms numbered as in the SMILES, hydrogens last, from a machine-learned potential, ±0.4 kJ/mol):

| conformer | shape | energy above the lowest (kJ/mol) |
| --- | --- | --- |
| 1 | C1-S2-C5-C6 -85°; C8-C9-N10-C11 -1°; C9-N10-C11-O12 1°; N10-C11-C13-C14 -39°; C11-C13-C14-N15 70°; hydrogen bond N10-H···N15 1.95 Å | 0.00 |
| 2 | C1-S2-C5-C6 -107°; C8-C9-N10-C11 164°; C9-N10-C11-O12 2°; N10-C11-C13-C14 -35°; C11-C13-C14-N15 70°; hydrogen bond N10-H···N15 1.98 Å | 2.56 |
| 3 | C1-S2-C5-C6 102°; C8-C9-N10-C11 -167°; C9-N10-C11-O12 -1°; N10-C11-C13-C14 -40°; C11-C13-C14-N15 70°; hydrogen bond N10-H···N15 1.97 Å | 2.81 |
| 4 | C1-S2-C5-C6 -83°; C8-C9-N10-C11 4°; C9-N10-C11-O12 0°; N10-C11-C13-C14 171°; C11-C13-C14-N15 -65° | 10.77 |
| 5 | C1-S2-C5-C6 84°; C8-C9-N10-C11 -5°; C9-N10-C11-O12 1°; N10-C11-C13-C14 -171°; C11-C13-C14-N15 64° | 14.29 |